Enthalpies of homolysis, calculated (isolated molecules, 298.15 K, from a machine-learned potential, ±0.5 kcal/mol)

C=C(C=CSC)Oc1ccccc1:

bond: radicals formed | enthalpy of homolysis (kcal/mol)
C-C: C=[C]Oc1ccccc1 + [CH]=CSC | 115.6
C-H: [CH]=C(C=CSC)Oc1ccccc1 + [H] (hydrogen atom) | 114.8
C-H: C=C(C=CSC)Oc1[c]cccc1 + [H] (hydrogen atom) | 114.2
C-H: C=C(C=CSC)Oc1cc[c]cc1 + [H] (hydrogen atom) | 113.3
C-H: C=C(C=CSC)Oc1c[c]ccc1 + [H] (hydrogen atom) | 112.7
C-H: C=C([C]=CSC)Oc1ccccc1 + [H] (hydrogen atom) | 105.3
C-H: C=C(C=[C]SC)Oc1ccccc1 + [H] (hydrogen atom) | 104.6
C-H: [CH2]SC=CC(=C)Oc1ccccc1 + [H] (hydrogen atom) | 93.6
C-S: [CH]=CC(=C)Oc1ccccc1 + C[S] | 86.9
C-O: C=C([O])C=CSC + [c]1ccccc1 (phenyl radical) | 77.5
C-O: C=[C]C=CSC + [O]c1ccccc1 (phenoxy radical) | 68.4
C-S: C=C(C=C[S])Oc1ccccc1 + [CH3] (methyl radical) | 64.7

C=C(C=CSC)c1ccc(N)cc1:

C-H: C=C(C=CSC)c1c[c]c(N)cc1 + [H] (hydrogen atom) | 113.0
C-H: C=C(C=CSC)c1[c]cc(N)cc1 + [H] (hydrogen atom) | 112.3
C-H: [CH]=C(C=CSC)c1ccc(N)cc1 + [H] (hydrogen atom) | 111.5
C-C: C=[C]c1ccc(N)cc1 + [CH]=CSC | 107.8
C-N: C=C(C=CSC)c1cc[c]cc1 + [NH2] (amino radical) | 104.3
C-C: C=[C]C=CSC + Nc1cc[c]cc1 | 103.6
C-H: C=C(C=[C]SC)c1ccc(N)cc1 + [H] (hydrogen atom) | 103.0
C-H: C=C([C]=CSC)c1ccc(N)cc1 + [H] (hydrogen atom) | 102.5
C-H: [CH2]SC=CC(=C)c1ccc(N)cc1 + [H] (hydrogen atom) | 93.5
N-H: C=C(C=CSC)c1ccc([NH])cc1 + [H] (hydrogen atom) | 90.2
C-S: [CH]=CC(=C)c1ccc(N)cc1 + C[S] | 86.5
C-S: C=C(C=C[S])c1ccc(N)cc1 + [CH3] (methyl radical) | 63.7

C=C(C=CSC)c1ccc(OC)cc1:

C-H: [CH]=C(C=CSC)c1ccc(OC)cc1 + [H] (hydrogen atom) | 113.0
C-H: C=C(C=CSC)c1[c]cc(OC)cc1 + [H] (hydrogen atom) | 112.5
C-H: C=C(C=CSC)c1c[c]c(OC)cc1 + [H] (hydrogen atom) | 112.5
C-C: C=[C]c1ccc(OC)cc1 + [CH]=CSC | 108.3
C-C: C=[C]C=CSC + COc1cc[c]cc1 | 103.6
C-H: C=C(C=[C]SC)c1ccc(OC)cc1 + [H] (hydrogen atom) | 103.3
C-H: C=C([C]=CSC)c1ccc(OC)cc1 + [H] (hydrogen atom) | 102.6
C-O: C=C(C=CSC)c1cc[c]cc1 + C[O] (methoxy radical) | 101.9
C-H: [CH2]Oc1ccc(C(=C)C=CSC)cc1 + [H] (hydrogen atom) | 97.6
C-H: [CH2]SC=CC(=C)c1ccc(OC)cc1 + [H] (hydrogen atom) | 93.5
C-S: [CH]=CC(=C)c1ccc(OC)cc1 + C[S] | 86.5
C-S: C=C(C=C[S])c1ccc(OC)cc1 + [CH3] (methyl radical) | 63.9
C-O: C=C(C=CSC)c1ccc([O])cc1 + [CH3] (methyl radical) | 63.8

C=C(C=CSC)c1cccs1:

C-H: C=C(C=CSC)c1cc[c]s1 + [H] (hydrogen atom) | 117.6
C-H: C=C(C=CSC)c1c[c]cs1 + [H] (hydrogen atom) | 115.3
C-H: C=C(C=CSC)c1[c]ccs1 + [H] (hydrogen atom) | 114.8
C-H: [CH]=C(C=CSC)c1cccs1 + [H] (hydrogen atom) | 111.5
C-C: C=[C]C=CSC + [c]1cccs1 | 107.9
C-C: C=[C]c1cccs1 + [CH]=CSC | 106.1
C-H: C=C([C]=CSC)c1cccs1 + [H] (hydrogen atom) | 103.2
C-H: C=C(C=[C]SC)c1cccs1 + [H] (hydrogen atom) | 102.6
C-H: [CH2]SC=CC(=C)c1cccs1 + [H] (hydrogen atom) | 93.6
C-S: [CH]=CC(=C)c1cccs1 + C[S] | 86.5
C-S: C=C(C=C[S])c1cccs1 + [CH3] (methyl radical) | 64.4

C=C(C=C[SiH3])COC:

C-H: [CH]=C(C=C[SiH3])COC + [H] (hydrogen atom) | 112.4
C-C: C=[C]COC + [CH]=C[SiH3] | 112.3
C-H: C=C([C]=C[SiH3])COC + [H] (hydrogen atom) | 106.4
C-H: C=C(C=[C][SiH3])COC + [H] (hydrogen atom) | 102.7
C-Si: [CH]=CC(=C)COC + [SiH3] | 97.5
C-H: [CH2]OCC(=C)C=C[SiH3] + [H] (hydrogen atom) | 96.5
Si-H: C=C(C=C[SiH2])COC + [H] (hydrogen atom) | 89.6
C-C: C=[C]C=C[SiH3] + [CH2]OC | 87.1
C-O: C=C(C=C[SiH3])C[O] + [CH3] (methyl radical) | 83.8
C-H: C=C([CH]OC)C=C[SiH3] + [H] (hydrogen atom) | 83.0
C-O: [CH2]C(=C)C=C[SiH3] + C[O] (methoxy radical) | 73.4

C=C(C=C[Si](C)(C)C)CN:

C-H: [CH]=C(C=C[Si](C)(C)C)CN + [H] (hydrogen atom) | 112.5
C-C: C=[C]CN + [CH]=C[Si](C)(C)C | 109.3
C-Si: [CH]=CC(=C)CN + C[Si](C)C | 101.2
C-H: C=C(C=[C][Si](C)(C)C)CN + [H] (hydrogen atom) | 101.1
C-H: [CH2][Si](C)(C)C=CC(=C)CN + [H] (hydrogen atom) | 100.6
N-H: C=C(C=C[Si](C)(C)C)C[NH] + [H] (hydrogen atom) | 100.2
C-H: C=C([C]=C[Si](C)(C)C)CN + [H] (hydrogen atom) | 97.7
C-Si: C=C(C=C[Si](C)C)CN + [CH3] (methyl radical) | 89.8
C-C: C=[C]C=C[Si](C)(C)C + [CH2]N | 82.6
C-H: C=C([CH]N)C=C[Si](C)(C)C + [H] (hydrogen atom) | 78.7
C-N: [CH2]C(=C)C=C[Si](C)(C)C + [NH2] (amino radical) | 73.0